**Enthalpies of homolysis, calculated (isolated molecules, 298.15 K, some bonds left out, ±0.5 kcal/mol)**

C=CN(C)CCl:

bond	radicals formed	enthalpy of homolysis (kcal/mol)
C-N	C=C[N]C + [CH2]Cl	72.7
C-N	C=C[N]CCl + methyl radical, [CH3]	74.7
C-Cl	[CH2]N(C)C=C + chlorine atom, [Cl]	78.9
C-H	[CH2]N(C=C)CCl + hydrogen atom, [H]	94.7
C-H	C=CN(C)[CH]Cl + hydrogen atom, [H]	94.9
C-N	vinyl radical, [CH]=C + C[N]CCl	99.6
C-H	C=[C]N(C)CCl + hydrogen atom, [H]	108.8
C-H	[CH]=CN(C)CCl + hydrogen atom, [H]	112.8

C=CCOCOCOC(C)=O:

bond	radicals formed	enthalpy of homolysis (kcal/mol)
C-O	allyl radical, [CH2]C=C + CC(=O)OCOC[O]	69.4
C-H	C=C[CH]OCOCOC(C)=O + hydrogen atom, [H]	80.5
C-O	[CH2]OCC=C + CC(=O)OC[O]	86.9
C-O	C=CCOC[O] + [CH2]OC(C)=O	87.1
C-O	[CH2]OCOCC=C + CC([O])=O	89.0
C-O	C=CC[O] + [CH2]OCOC(C)=O	89.3
C-C	C=CCOCOCO[C]=O + methyl radical, [CH3]	93.8
C-O	C=CCOCOC[O] + acetyl radical, C[C]=O	95.7
C-H	C=CCO[CH]OCOC(C)=O + hydrogen atom, [H]	97.0
C-C	vinyl radical, [CH]=C + [CH2]OCOCOC(C)=O	97.9
C-H	C=CCOCO[CH]OC(C)=O + hydrogen atom, [H]	98.8
C-H	[CH2]C(=O)OCOCOCC=C + hydrogen atom, [H]	98.9
C-H	C=[C]COCOCOC(C)=O + hydrogen atom, [H]	109.7
C-H	[CH]=CCOCOCOC(C)=O + hydrogen atom, [H]	111.5

Oc1nscc1C(F)(F)F:

bond	radicals formed	enthalpy of homolysis (kcal/mol)
O-H	[O]c1nscc1C(F)(F)F + hydrogen atom, [H]	93.2
C-C	Oc1[c]csn1 + F[C](F)F	112.9
C-O	hydroxyl radical, [OH] + FC(F)(F)c1[c]nsc1	114.9
C-H	Oc1ns[c]c1C(F)(F)F + hydrogen atom, [H]	118.3
C-F	Oc1nscc1[C](F)F + fluorine atom, [F]	122.6

CCOC(=O)C[N+](=O)[O-]:

bond	radicals formed	enthalpy of homolysis (kcal/mol)
C-N	[CH2]C(=O)OCC + O=[N+][O-]	52.2
C-C	CCO[C]=O + [CH2][N+](=O)[O-]	88.2
C-C	methyl radical, [CH3] + [CH2]OC(=O)C[N+](=O)[O-]	91.7
C-O	ethyl radical, [CH2]C + [O]C(=O)C[N+](=O)[O-]	93.6
C-H	C[CH]OC(=O)C[N+](=O)[O-] + hydrogen atom, [H]	98.7
C-H	CCOC(=O)[CH][N+](=O)[O-] + hydrogen atom, [H]	99.0
C-O	CC[O] + O=[C]C[N+](=O)[O-]	100.9
C-H	[CH2]COC(=O)C[N+](=O)[O-] + hydrogen atom, [H]	103.1

O=CCC[SiH3]:

bond	radicals formed	enthalpy of homolysis (kcal/mol)
C-C	[CH2]C=O + [CH2][SiH3]	80.0
C-C	formyl radical, [CH]=O + [CH2]C[SiH3]	81.5
C-Si	[CH2]CC=O + [SiH3]	85.6
C-H	O=C[CH]C[SiH3] + hydrogen atom, [H]	87.5
C-H	O=[C]CC[SiH3] + hydrogen atom, [H]	89.3
Si-H	O=CCC[SiH2] + hydrogen atom, [H]	92.6
C-H	O=CC[CH][SiH3] + hydrogen atom, [H]	97.1

NN1CCOC(Br)C1:

bond	radicals formed	enthalpy of homolysis (kcal/mol)
N-N	amino radical, [NH2] + BrC1C[N]CCO1	64.3
C-Br	NN1C[CH]OCC1 + bromine atom, [Br]	69.7
N-H	[NH]N1CCOC(Br)C1 + hydrogen atom, [H]	82.3
C-H	NN1[CH]COC(Br)C1 + hydrogen atom, [H]	93.6
C-H	NN1CCO[C](Br)C1 + hydrogen atom, [H]	97.6
C-H	NN1C[CH]OC(Br)C1 + hydrogen atom, [H]	99.9

CC(=O)CC(=O)O:

bond	radicals formed	enthalpy of homolysis (kcal/mol)
C-C	acetyl radical, C[C]=O + [CH2]C(=O)O	78.1
C-C	[CH2]C(C)=O + O=[C]O	85.4
C-C	methyl radical, [CH3] + O=[C]CC(=O)O	86.0
C-H	CC(=O)[CH]C(=O)O + hydrogen atom, [H]	91.2
C-H	[CH2]C(=O)CC(=O)O + hydrogen atom, [H]	96.6
C-O	CC(=O)C[C]=O + hydroxyl radical, [OH]	109.2
O-H	CC(=O)CC([O])=O + hydrogen atom, [H]	110.7

C#CCCC(OC(C)=O)c1ccncc1:

bond	radicals formed	enthalpy of homolysis (kcal/mol)
C-O	C#CCC[CH]c1ccncc1 + CC([O])=O	78.9
C-C	C#CC[CH2] + CC(=O)O[CH]c1ccncc1	79.0
C-C	C#C[CH2] + [CH2]C(OC(C)=O)c1ccncc1	81.0
C-H	C#CCC[C](OC(C)=O)c1ccncc1 + hydrogen atom, [H]	89.8
C-H	C#C[CH]CC(OC(C)=O)c1ccncc1 + hydrogen atom, [H]	89.8
C-C	C#CCCC(O[C]=O)c1ccncc1 + methyl radical, [CH3]	94.4
C-H	C#CCCC(OC([CH2])=O)c1ccncc1 + hydrogen atom, [H]	98.5
C-O	C#CCCC([O])c1ccncc1 + acetyl radical, C[C]=O	100.4
C-C	C#CCC[CH]OC(C)=O + [c]1ccncc1	101.7
C-H	C#CC[CH]C(OC(C)=O)c1ccncc1 + hydrogen atom, [H]	101.8
C-H	C#CCCC(OC(C)=O)c1c[c]ncc1 + hydrogen atom, [H]	107.3
C-H	C#CCCC(OC(C)=O)c1[c]cncc1 + hydrogen atom, [H]	113.3
C-C	[C]#C + [CH2]CC(OC(C)=O)c1ccncc1	125.8
C-H	[C]#CCCC(OC(C)=O)c1ccncc1 + hydrogen atom, [H]	133.4